## Bond dissociation enthalpy by substituent (calculated, gas phase, 298.15 K, machine-learned potential, ±0.5 kcal/mol)

substituent: molecule, product, bond dissociation enthalpy (kcal/mol)
- methoxy: COCOC(=O)COS(C)(=O)=O, COC[O] + CS(=O)(=O)OC[C]=O, 97.4
- acetyl: CC(=O)COC(=O)COS(C)(=O)=O, CC(=O)C[O] + CS(=O)(=O)OC[C]=O, 100.3
- hydroxymethyl: CS(=O)(=O)OCC(=O)OCCO, CS(=O)(=O)OC[C]=O + [O]CCO, 101.2
- vinyl: C=CCOC(=O)COS(C)(=O)=O, C=CC[O] + CS(=O)(=O)OC[C]=O, 101.5
- benzyl: CS(=O)(=O)OCC(=O)OCCc1ccccc1, CS(=O)(=O)OC[C]=O + [O]CCc1ccccc1, 102.6

- H: C#CCCSC, C#CC[CH2] + C[S], 73.4
- 2-oxopropyl: C#CCCSCCC(C)=O, C#CC[CH2] + CC(=O)CC[S], 74.0
- fluoro: C#CCCSCF, C#CC[CH2] + FC[S], 74.8
- trifluoromethoxy: C#CCCSCOC(F)(F)F, C#CC[CH2] + FC(F)(F)OC[S], 75.3
- ethynyl: C#CCCSCC#C, C#CC[CH2] + C#CC[S], 75.9

- trimethylsilyl: C#CCC(=O)OC(=O)C[Si](C)(C)C, C#CCC([O])=O + C[Si](C)(C)C[C]=O, 90.2
- carbamoyl: C#CCC(=O)OC(=O)CC(N)=O, C#CCC([O])=O + NC(=O)C[C]=O, 90.3
- ethynyl: C#CCC(=O)OC(=O)CC#C, C#CC[C]=O + C#CCC([O])=O, 90.5
- H: C#CCC(=O)OC(C)=O, C#CCC([O])=O + C[C]=O, 90.8
- carboxymethyl: C#CCC(=O)OC(=O)CCC(=O)O, C#CCC([O])=O + O=[C]CCC(=O)O, 91.4